## Vibrations, calculated (isolated molecules, harmonic)

### CC(C)(C)/C=C(\O)CCC(=O)O, C9H16O3

Harmonic vibrations (cm^-1): 29, 45, 76, 105, 123, 200, 204, 229, 255, 275, 293, 310, 323, 358, 398, 434, 449, 495, 535, 577, 616, 634, 669, 706, 777, 794, 826, 876, 947, 947, 953, 958, 964, 1026, 1057, 1059, 1066, 1177, 1186, 1211, 1247, 1256, 1267, 1296, 1326, 1372, 1392, 1395, 1404, 1406, 1430, 1435, 1465, 1479, 1483, 1494, 1497, 1507, 1511, 1528, 1745, 1792, 3021, 3024, 3029, 3041, 3057, 3093, 3096, 3099, 3102, 3104, 3115, 3130, 3133, 3166, 3673, 3765
Zero-point energy: 152.3 kcal/mol
Entropy at 298.15 K (vibrations below 60 cm^-1 counted as 60): 479.1 J/(mol K)
Rotational constants (GHz): 2.128, 0.404, 0.391

### O=C(Cc1cccs1)Cc1cccs1, C11H10OS2

Harmonic vibrations (cm^-1): 20, 32, 51, 61, 81, 82, 213, 266, 298, 309, 396, 441, 487, 494, 554, 572, 582, 621, 641, 668, 710, 711, 731, 760, 769, 799, 841, 853, 868, 870, 915, 917, 942, 966, 1058, 1061, 1095, 1097, 1131, 1132, 1190, 1209, 1253, 1282, 1292, 1308, 1316, 1396, 1396, 1462, 1465, 1482, 1482, 1579, 1580, 1770, 3054, 3055, 3118, 3119, 3206, 3208, 3224, 3224, 3256, 3256
Zero-point energy: 113.3 kcal/mol
Entropy at 298.15 K (vibrations below 60 cm^-1 counted as 60): 478.2 J/(mol K)
Rotational constants (GHz): 1.031, 0.359, 0.289

### CP(C)N(N)c1nccnn1, C5H10N5P

Harmonic vibrations (cm^-1): 35, 44, 131, 158, 164, 209, 218, 223, 233, 297, 308, 343, 391, 426, 544, 553, 640, 696, 718, 747, 815, 833, 866, 872, 899, 915, 973, 996, 1011, 1040, 1075, 1132, 1179, 1240, 1307, 1321, 1346, 1364, 1415, 1457, 1470, 1474, 1474, 1489, 1571, 1601, 1691, 3034, 3034, 3122, 3124, 3135, 3135, 3174, 3216, 3459, 3528
Zero-point energy: 102.7 kcal/mol
Entropy at 298.15 K (vibrations below 60 cm^-1 counted as 60): 445.7 J/(mol K)
Rotational constants (GHz): 2.234, 0.595, 0.535

### C=Cc1cncc(C(=O)O)c1, C8H7NO2

Harmonic vibrations (cm^-1): 36, 60, 143, 148, 213, 259, 380, 418, 434, 449, 490, 583, 600, 643, 675, 723, 732, 786, 915, 933, 936, 968, 988, 1016, 1043, 1067, 1132, 1172, 1192, 1262, 1273, 1329, 1348, 1393, 1446, 1474, 1498, 1612, 1649, 1683, 1801, 3155, 3160, 3163, 3206, 3207, 3250, 3777
Zero-point energy: 85.5 kcal/mol
Entropy at 298.15 K (vibrations below 60 cm^-1 counted as 60): 406.3 J/(mol K)
Rotational constants (GHz): 1.986, 0.784, 0.562

### C[S@](=O)/C(O)=C/C(=O)CB(O)O, C5H9BO5S

Harmonic vibrations (cm^-1): 26, 48, 68, 94, 130, 141, 185, 216, 245, 277, 312, 342, 368, 383, 433, 448, 490, 577, 614, 657, 686, 706, 745, 812, 834, 853, 883, 911, 956, 962, 980, 1034, 1101, 1105, 1124, 1140, 1156, 1287, 1328, 1372, 1394, 1426, 1456, 1459, 1466, 1471, 1610, 1668, 3027, 3050, 3127, 3162, 3164, 3167, 3231, 3728, 3852
Zero-point energy: 96.5 kcal/mol
Entropy at 298.15 K (vibrations below 60 cm^-1 counted as 60): 478.2 J/(mol K)
Rotational constants (GHz): 2.042, 0.331, 0.300